Electron affinities of radicals, calculated (gas phase, 298.15 K, from a machine-learned potential, ±0.02 eV)

radical: anion; electron affinity (eV)
- COC(=O)[CH]S(C)=O: COC(=O)[CH-]S(C)=O; 2.588
- [CH2]S(=O)CC(=O)OC: [CH2-]S(=O)CC(=O)OC; 2.018